Computed positions (Å), relaxed molecules. Atoms in no particular order

Positions:
H1 2.175 1.297 3.315
O2 1.778 -0.574 2.511
H3 -1.981 1.580 -2.001
C4 0.532 -1.154 -0.805
O5 0.471 0.863 1.388
C6 -3.148 0.270 -3.140
H7 0.683 -1.955 -1.518
C8 1.745 0.344 3.610
C9 1.080 -0.179 1.436
C10 -1.838 0.829 -2.785
N11 -4.188 -0.155 -3.410
H12 2.334 -0.119 4.392
C13 1.184 -1.196 0.366
H14 -0.619 0.705 -0.569
H15 1.840 -2.028 0.583
H16 0.721 0.501 3.938
C17 -0.401 -0.121 -1.243
H18 -1.439 1.327 -3.670
N19 -0.925 -0.236 -2.403

Bonds of each atom but hydrogen, with their lengths:
O2: C8 1.432, C9 1.341
C4: H7 1.083, C13 1.341, C17 1.459
O5: C9 1.208
C6: C10 1.468, N11 1.155
C8: H1 1.086, O2 1.432, H12 1.083, H16 1.087
C9: O2 1.341, O5 1.208, C13 1.480
C10: H3 1.095, C6 1.468, H18 1.091, N19 1.454
N11: C6 1.155
C13: C4 1.341, C9 1.480, H15 1.082
C17: C4 1.459, H14 1.088, N19 1.278
N19: C10 1.454, C17 1.278

Double bonds: C4=C13, O5=C9, C17=N19
Triple bond: C6#N11

C13=C4 Z: C9 and C17 on the same side
C17=N19 E: C4 and C10 on opposite sides

SMILES: COC(=O)/C=C\C=N\CC#N

Atoms in the order of the SMILES: C8, O2, C9, O5, C13, C4, C17, N19, C10, C6, N11

---

Positions:
C1 0.023 0.279 0.525
H2 -1.030 2.154 0.000
H3 -0.166 -2.456 0.754
H4 3.893 0.837 -1.959
H5 0.101 0.677 -1.645
H6 -2.265 0.423 1.999
H7 -0.269 -2.006 -0.950
C8 0.634 0.868 -0.724
C9 2.818 0.770 -1.939
Cl10 2.125 0.407 -3.482
C11 -1.990 -0.591 1.708
C12 -1.201 -0.592 0.404
C13 2.093 0.948 -0.837
H14 2.648 1.169 0.068
H15 -1.831 -0.163 -0.383
C16 -0.812 -2.007 -0.004
H17 -1.690 -2.642 -0.114
H18 0.732 -0.038 1.282
C19 -0.070 1.751 0.288
H20 0.546 2.414 0.878
H21 -1.391 -1.021 2.513
H22 -2.902 -1.181 1.617

Bonds of each atom but hydrogen, with their lengths:
C1: C8 1.510, C12 1.507, H18 1.085, C19 1.494
C8: C1 1.510, H5 1.081, C13 1.466, C19 1.516
C9: H4 1.077, Cl10 1.730, C13 1.331
Cl10: C9 1.730
C11: H6 1.090, C12 1.524, H21 1.092, H22 1.090
C12: C1 1.507, C11 1.524, H15 1.096, C16 1.523
C13: C8 1.466, C9 1.331, H14 1.084
C16: H3 1.092, H7 1.091, C12 1.523, H17 1.089
C19: C1 1.494, H2 1.080, C8 1.516, H20 1.080

Double bond: C9=C13

C13=C9 Z: C8 and Cl10 on the same side

SMILES: CC(C)[C@@H]1C[C@H]1/C=C\Cl

Atoms in the order of the SMILES: C16, C12, C11, C1, C19, C8, C13, C9, Cl10

---

Positions:
H1 0.759 0.160 -3.259
O2 -0.105 -2.177 1.203
H3 0.060 3.023 -2.423
H4 1.897 1.059 -0.950
C5 0.048 0.877 -2.847
H6 -1.148 1.039 -1.031
C7 -0.234 -0.946 0.629
C8 -1.005 2.101 4.120
H9 0.824 2.234 -0.163
C10 0.758 2.188 -2.440
H11 0.340 -0.632 3.169
H12 0.865 -1.241 -1.169
C13 -0.812 1.083 3.505
H14 -0.865 -1.437 -1.343
N15 -0.463 0.069 1.351
C16 -0.572 -0.168 2.786
H17 -1.181 3.001 4.653
C18 -0.199 0.606 -1.346
H19 -0.664 -3.460 -0.341
C20 0.139 -3.310 0.379
H21 -1.384 -0.868 3.000
H22 1.090 -3.226 -0.145
C23 0.945 1.589 -1.028
H24 1.646 2.478 -2.996
H25 0.177 -4.159 1.054
H26 -0.816 0.939 -3.506
C27 -0.099 -0.823 -0.862

Bonds of each atom but hydrogen, with their lengths:
O2: C7 1.364, C20 1.422
C5: H1 1.091, C10 1.545, C18 1.545, H26 1.088
C7: O2 1.364, N15 1.266, C27 1.502
C8: C13 1.205, H17 1.061
C10: H3 1.088, C5 1.545, C23 1.545, H24 1.087
C13: C8 1.205, C16 1.463
N15: C7 1.266, C16 1.459
C16: H11 1.093, C13 1.463, N15 1.459, H21 1.093
C18: C5 1.545, H6 1.090, C23 1.541, C27 1.512
C20: O2 1.422, H19 1.089, H22 1.089, H25 1.085
C23: H4 1.092, H9 1.086, C10 1.545, C18 1.541
C27: C7 1.502, H12 1.095, H14 1.093, C18 1.512

Double bond: C7=N15
Triple bond: C8#C13

N15=C7 Z: C16 and O2 on the same side

SMILES: C#CC/N=C(/CC1CCC1)OC

Atoms in the order of the SMILES: C8, C13, C16, N15, C7, C27, C18, C5, C10, C23, O2, C20